**Enthalpies of isomers, calculated (gas phase, 298.15 K)**

C12H13FO2 (±0.2 kcal/mol)

isomer: enthalpy above the lowest of these (kcal/mol)
- CC[C@H](O)/C=C/C(=O)c1ccc(F)cc1: 0.4
- CC[C@H](O)/C=C\C(=O)c1ccc(F)cc1: 0.0

C11H9NO2 (±0.6 kcal/mol)

- O=Cc1cc(Cc2ccccc2)on1: 22.4
- O=Cc1ccc(Oc2ccccc2)[nH]1: 0.0

C11H11N3O (±0.2 kcal/mol)

- C/N=C(\CC(N)=O)c1ccc(C#N)cc1: 0.1
- C/N=C(/CC(N)=O)c1ccc(C#N)cc1: 0.0

C6H12O2 (±0.18 kcal/mol)

- CO[C@H]1C[C@@H](C)CO1: 0.2
- CO[C@H]1C[C@H](C)CO1: 0.0

C4H5FO2S (±0.4 kcal/mol)

- CS(=O)(=O)C=C=CF: 48.3
- O=C(CF)C(=O)CS: 7.1
- O=CCSC(=O)CF: 2.0
- O=C(S)/C=C/[C@H](O)F: 0.0

C13H18O3 (±0.7 kcal/mol)

- CC(=O)Oc1cc(C2CC2)oc1C(C)(C)C: 33.9
- COC(=O)COc1cccc(C(C)(C)C)c1: 13.4
- COc1cccc(C(C)(C)C)c1OC(C)=O: 12.0
- COc1cc(OC(C)=O)cc(C(C)(C)C)c1: 9.2
- COCOC(=O)c1cccc(C(C)(C)C)c1: 8.5
- CC(=O)Oc1cccc(OCC(C)(C)C)c1: 6.5
- COc1cccc(C(=O)OCC(C)(C)C)c1: 5.9
- COC(=O)c1cccc(OCC(C)(C)C)c1: 5.6
- CC(=O)OCOc1cccc(C(C)(C)C)c1: 4.7
- CC(C)(C)c1cccc(C(=O)OCCO)c1: 1.1
- CC(C)(C)COC(=O)c1cccc(CO)c1: 0.3
- CC(C)[C@H](O)C(=O)OCCc1ccccc1: 0.0